Calculated positions (Å), displacements from the relaxed shape (Å), forces (eV/Å, ±0.009) and work on the way back, half of force times distance (eV), distorted molecules. Atoms in the order of the SMILES, hydrogens last

COCCC=C=O

15
positions, displacements, forces, work
C -0.175 -1.290 -1.670 -0.039 0.036 0.045 -1.221 1.448 -1.188 -0.023
O -0.597 -0.572 -0.398 -0.109 0.138 0.100 2.109 -3.133 -3.277 0.495
C 0.622 -0.660 0.338 0.011 -0.074 -0.041 -1.226 2.691 2.735 0.162
C 0.190 0.396 1.431 0.017 0.097 -0.091 2.247 -7.432 6.017 0.615
C -0.206 1.617 0.986 0.077 -0.039 -0.063 -0.686 4.489 1.457 0.160
C -0.864 1.886 -0.082 0.029 -0.005 0.012 0.128 0.761 -1.499 0.009
O -1.244 2.336 -1.072 0.183 0.150 0.013 -1.067 0.248 -1.093 0.086
H 0.250 -2.243 -1.401 0.004 0.095 0.147 -0.417 -0.637 0.248 0.013
H -1.118 -1.408 -2.378 -0.085 -0.031 -0.054 2.193 0.386 1.515 0.140
H 0.759 -0.785 -2.186 0.134 -0.040 0.056 -2.216 -0.268 0.841 0.120
H 1.390 -0.141 -0.238 -0.068 -0.010 -0.089 0.404 -0.579 -0.094 0.007
H 0.959 -1.654 0.807 0.041 -0.082 0.064 -0.856 1.249 -1.061 0.103
H -0.645 -0.244 2.208 -0.028 -0.038 0.127 1.864 1.744 -2.255 0.202
H 1.039 0.514 2.227 0.024 0.081 0.025 -1.189 -0.148 -1.502 0.039
H -0.146 2.494 1.683 0.024 -0.032 0.005 -0.066 -0.816 -0.843 -0.010

Sum of the work: 2.118 eV. Energy above the relaxed shape: 2.205 eV

CSCOC(=O)/C=C/C(F)F

19
positions, displacements, forces, work
C -2.242 -0.794 2.431 0.039 0.046 0.174 3.639 7.045 -11.356 0.755
S -0.850 -0.243 3.206 0.037 0.130 -0.095 1.742 -0.342 3.266 0.145
C -0.013 1.168 2.279 0.173 0.189 -0.093 -2.291 -3.834 4.031 0.748
O 0.643 0.576 1.373 -0.039 0.007 0.074 4.387 -0.312 -5.195 0.279
C 0.088 0.554 0.020 -0.040 0.055 -0.057 14.008 -0.828 5.482 0.459
O -0.985 0.519 -0.101 0.041 -0.223 0.068 -12.889 0.533 -2.992 0.425
C 1.299 0.301 -0.774 0.157 0.218 0.147 -19.126 9.318 -8.556 1.115
C 0.906 0.061 -2.086 0.091 0.075 0.121 -2.723 0.837 -1.480 0.182
C 1.790 -0.487 -3.161 -0.015 -0.064 0.079 8.034 7.975 3.559 0.175
F 1.457 -1.444 -3.770 0.094 0.088 0.117 -3.782 -8.151 -3.901 0.765
F 1.985 0.500 -4.201 0.061 -0.056 -0.027 -0.665 0.128 1.253 0.041
H -2.833 -1.378 2.771 0.037 0.167 -0.069 -6.524 -7.467 5.606 0.938
H -2.910 0.010 2.025 -0.022 -0.019 0.004 0.439 0.144 0.994 0.004
H -2.189 -1.248 1.220 -0.239 0.070 -0.120 0.843 0.563 3.088 0.266
H -0.834 1.632 2.043 0.136 0.014 0.070 -4.159 3.491 -2.063 0.331
H 0.464 1.598 3.076 0.012 0.070 0.020 1.817 1.184 1.484 -0.067
H 1.966 -0.168 -0.673 -0.173 -0.041 -0.114 17.264 -10.450 4.748 1.550
H -0.220 0.222 -2.624 -0.031 0.019 -0.078 2.996 -0.055 2.119 0.130
H 2.988 -0.606 -2.829 0.192 0.027 0.008 -3.008 0.221 -0.087 0.286

Sum of the work: 8.525 eV. Energy above the relaxed shape: 9.026 eV

O=C(O)CCC(=O)COC(F)(F)F

20
positions, displacements, forces, work
O -2.528 -0.483 -0.847 -0.102 -0.017 -0.044 3.823 -1.949 -2.742 0.118
C -1.747 -1.131 -1.640 0.061 0.019 -0.063 -4.403 1.372 2.255 0.192
O -2.410 -2.074 -2.452 -0.015 -0.032 -0.059 2.815 1.290 0.625 0.060
C -0.191 -1.021 -1.804 0.124 0.094 -0.045 -4.445 -4.876 1.630 0.541
C 0.369 -0.079 -0.913 0.061 0.020 -0.092 -1.517 1.266 3.929 0.214
C -0.018 -0.530 0.588 -0.113 -0.029 -0.032 2.850 0.745 1.022 0.188
O -0.008 -1.692 0.924 0.002 -0.040 -0.045 -0.797 0.967 -0.255 0.014
C 0.078 0.693 1.807 0.134 0.095 0.150 -6.009 -2.307 -6.708 1.015
O 0.612 1.852 1.269 0.012 0.034 -0.023 0.820 0.474 0.281 -0.010
C 1.891 1.943 1.608 0.005 0.048 -0.053 1.810 0.142 0.958 0.017
F 2.650 0.882 1.296 0.042 0.024 0.089 0.468 -0.272 -3.586 0.153
F 2.432 3.127 1.304 0.036 0.121 0.136 -0.554 -1.011 -1.231 0.155
F 2.053 1.809 2.867 0.015 -0.101 -0.120 -0.802 1.343 4.914 0.369
H -3.321 -1.905 -2.243 0.020 0.100 -0.038 -0.827 0.044 0.240 0.011
H -0.015 -2.115 -1.572 -0.083 0.001 -0.004 0.729 1.088 -0.134 0.029
H -0.190 -0.954 -2.803 -0.087 -0.075 -0.002 1.198 0.771 -3.810 0.077
H 1.428 -0.084 -0.839 0.044 -0.049 0.150 0.924 0.543 -0.384 0.022
H -0.150 0.874 -0.985 -0.048 -0.021 0.001 0.781 0.407 -0.408 0.023
H 0.112 0.128 2.641 -0.172 -0.111 0.015 2.435 -0.804 3.518 0.138
H -1.038 0.817 1.818 0.076 -0.026 0.105 0.702 0.767 -0.112 -0.011

Sum of the work: 3.318 eV. Energy above the relaxed shape: 3.555 eV

CO[C@@H](Cl)CCC(=O)O

18
positions, displacements, forces, work
C -0.887 1.638 1.839 0.049 -0.039 0.016 -1.991 -2.052 -3.678 0.038
O -0.698 0.319 1.244 0.181 -0.076 0.029 -10.110 2.961 1.116 1.011
C 0.410 -0.167 1.022 0.011 -0.073 -0.056 7.338 7.293 2.250 0.289
Cl 1.111 -0.478 2.720 0.003 0.062 0.023 0.932 -0.798 -0.036 0.024
C 0.424 -1.188 0.161 0.058 0.151 -0.059 -4.868 -8.351 -2.088 0.710
C -0.357 -1.069 -1.158 -0.088 0.029 -0.017 7.458 1.346 0.479 0.313
C 0.350 -0.176 -2.133 -0.168 -0.014 -0.121 10.362 3.723 11.913 1.617
O 1.476 0.575 -1.686 -0.081 0.201 0.035 -5.424 -4.048 -2.710 0.235
O -0.137 0.046 -3.171 -0.057 0.022 0.034 -3.545 2.013 -10.362 0.053
H -1.902 2.031 1.804 0.067 0.028 0.039 -0.207 -0.894 -0.653 0.032
H -0.291 2.295 1.348 0.006 -0.086 0.061 2.023 1.985 -1.473 0.124
H -0.664 1.583 2.782 -0.043 -0.038 -0.082 1.608 -0.378 5.314 0.245
H 1.007 0.729 0.618 -0.074 0.067 -0.073 0.662 -1.467 0.614 0.096
H 1.309 -1.691 0.006 -0.077 0.010 -0.103 2.087 -0.678 -0.136 0.077
H -0.315 -2.008 0.772 -0.109 0.089 0.019 1.938 1.484 -1.491 0.054
H -1.178 -0.606 -1.061 0.097 0.089 -0.022 -6.652 2.628 1.039 0.217
H -0.375 -1.901 -1.703 -0.008 0.138 -0.018 -0.839 -4.008 -1.343 0.261
H 0.433 0.644 -3.748 -0.051 0.012 -0.048 -0.773 -0.757 1.245 0.015

Sum of the work: 5.411 eV. Energy above the relaxed shape: 5.297 eV

C#CCN(C)C(=O)CC(=O)O

20
positions, displacements, forces, work
C -1.144 -2.288 2.694 0.028 -0.033 0.014 -0.412 0.299 -1.914 0.024
C -1.271 -2.083 1.506 -0.098 -0.096 0.000 0.431 0.903 -0.530 0.064
C -1.176 -1.594 0.077 0.005 0.032 -0.009 -1.971 -1.474 -0.044 0.028
N -0.695 -0.276 -0.079 0.026 -0.015 0.047 -4.966 2.301 3.237 0.006
C -1.572 0.900 0.438 -0.035 0.113 -0.025 -1.549 -10.498 -5.997 0.491
C 0.458 -0.102 -0.562 -0.055 -0.033 0.081 -2.335 8.459 1.698 0.007
O 1.141 -0.847 -1.013 -0.060 0.169 0.016 8.010 -13.645 -5.267 1.435
C 1.063 1.142 -0.826 0.062 -0.220 -0.081 -1.262 12.123 3.493 1.514
C 2.442 1.677 -1.221 0.024 0.069 0.048 1.133 -6.696 -1.137 0.245
O 2.796 2.789 -1.279 -0.043 0.056 0.025 0.321 0.981 0.083 -0.022
O 3.200 0.495 -1.606 0.078 -0.067 0.068 1.386 4.995 0.186 0.107
H -1.200 -2.471 3.708 -0.038 0.037 -0.004 0.075 -0.328 1.313 0.010
H -0.423 -2.190 -0.436 0.102 0.097 0.037 -0.402 -0.461 -0.139 0.045
H -2.213 -1.660 -0.457 -0.020 0.058 -0.148 1.803 -0.221 0.995 0.098
H -2.518 0.448 0.245 0.066 -0.098 -0.043 -1.129 0.705 -0.533 0.060
H -1.336 1.676 0.002 -0.008 -0.069 -0.001 1.886 7.601 -4.438 0.268
H -1.497 0.910 1.340 -0.123 0.054 -0.199 1.217 0.543 10.521 1.107
H 1.015 1.984 0.171 0.068 0.137 -0.058 -0.379 -2.316 -2.022 0.113
H 0.517 1.892 -1.466 0.180 -0.035 -0.065 -0.519 -1.111 0.282 0.036
H 2.550 -0.161 -1.524 -0.020 0.082 0.010 -1.341 -2.162 0.212 0.074

Sum of the work: 5.712 eV. Energy above the relaxed shape: 5.469 eV

C=C[C@@H](CC#N)N/C=C\OC(C)=O

25
positions, displacements, forces, work
C 1.365 1.394 -2.816 -0.008 0.033 -0.037 2.608 -2.434 1.283 0.074
C 0.905 0.299 -2.216 -0.024 0.015 -0.079 1.455 -0.479 1.705 0.088
C -0.515 0.007 -1.941 0.013 0.021 -0.014 -2.086 1.422 -0.757 -0.007
C -0.948 -1.298 -2.528 -0.025 0.073 -0.005 -0.099 -2.032 2.693 0.080
C -0.227 -2.438 -1.857 0.004 0.026 -0.018 1.771 -2.378 2.284 0.048
N 0.363 -3.275 -1.230 0.029 0.012 0.025 -2.144 3.012 -2.363 0.043
N -0.954 -0.008 -0.563 -0.029 -0.012 -0.039 0.370 0.979 1.419 0.039
C -0.875 1.203 0.165 -0.006 -0.035 0.044 -2.355 2.176 -8.237 0.212
C -0.549 1.448 1.343 -0.002 0.038 -0.059 1.576 -3.907 4.782 0.217
O -0.228 0.264 2.124 -0.067 -0.028 -0.003 0.201 0.559 -1.075 0.013
C 0.206 0.431 3.376 0.039 -0.050 -0.056 -0.905 0.270 0.496 0.038
C 0.593 -0.793 4.059 0.032 0.025 -0.003 -0.663 -2.790 -0.514 0.045
O 0.176 1.462 3.967 0.046 -0.088 -0.008 0.088 1.971 0.178 0.085
H 2.438 1.592 -2.902 0.008 0.036 -0.009 -0.502 -0.107 0.018 0.004
H 0.717 2.048 -3.200 0.030 -0.034 0.008 -2.279 2.538 -1.543 0.084
H 1.594 -0.402 -1.656 -0.035 0.022 0.049 -0.554 0.736 -0.972 0.006
H -1.216 0.763 -2.395 -0.095 0.016 0.045 0.992 -0.378 -0.019 0.051
H -0.708 -1.416 -3.513 -0.039 -0.011 0.068 0.316 0.131 -2.776 0.101
H -2.005 -1.472 -2.329 -0.009 0.048 0.081 -0.001 0.129 -0.240 0.007
H -0.487 -0.709 -0.026 -0.011 0.017 -0.043 0.246 -0.745 0.318 0.015
H -1.197 2.197 -0.464 -0.029 0.099 -0.001 0.785 -2.662 1.412 0.144
H -0.604 2.297 1.867 -0.029 -0.049 -0.064 -0.081 2.980 1.673 0.125
H -0.293 -1.521 4.102 -0.002 -0.025 0.046 1.297 0.951 -0.244 0.019
H 0.926 -0.621 5.061 0.040 0.018 -0.018 0.095 0.391 0.368 -0.002
H 1.399 -1.255 3.486 0.043 0.027 0.002 -0.134 -0.329 0.111 0.007

Sum of the work: 1.535 eV. Energy above the relaxed shape: 1.542 eV